# Proton affinity by substituent, calculated (gas phase, 298.15 K, from a machine-learned potential, ±0.02 eV)

| substituent | molecule | product | proton affinity (eV) |
| --- | --- | --- | --- |
| fluoro | ON1CCC(F)CC1 | O[NH+]1CCC(F)CC1 | 9.377 |
| ethynyl | C#CC1CCN(O)CC1 | C#CC1CC[NH+](O)CC1 | 9.480 |
| cyclopropyl | ON1CCC(C2CC2)CC1 | O[NH+]1CCC(C2CC2)CC1 | 9.573 |
| methoxy | COC1CCN(O)CC1 | COC1CC[NH+](O)CC1 | 9.666 |
| dimethylamino | CN(C)C1CCN(O)CC1 | CN(C)C1CC[NH+](O)CC1 | 9.742 |